# Enthalpies of homolysis of NCCNC(=O)c1cccc(C(=O)O)c1, computed (isolated molecules, 298.15 K, machine-learned potential, ±3 kJ/mol)

bond	radicals formed	enthalpy of homolysis (kJ/mol)
C-C	[CH2]N + [CH2]NC(=O)c1cccc(C(=O)O)c1	325.0
C-N	[NH2] (amino radical) + [CH2]CNC(=O)c1cccc(C(=O)O)c1	369.4
C-H	NC[CH]NC(=O)c1cccc(C(=O)O)c1 + [H] (hydrogen atom)	383.8
C-H	N[CH]CNC(=O)c1cccc(C(=O)O)c1 + [H] (hydrogen atom)	387.4
C-N	[CH2]CN + [NH]C(=O)c1cccc(C(=O)O)c1	408.4
C-N	[NH]CCN + O=[C]c1cccc(C(=O)O)c1	410.2
N-H	[NH]CCNC(=O)c1cccc(C(=O)O)c1 + [H] (hydrogen atom)	419.4
C-C	NCCN[C]=O + O=C(O)c1c[c]ccc1	425.3
C-C	NCCNC(=O)c1c[c]ccc1 + O=[C]O	447.6
N-H	NCC[N]C(=O)c1cccc(C(=O)O)c1 + [H] (hydrogen atom)	449.4
O-H	NCCNC(=O)c1cccc(C([O])=O)c1 + [H] (hydrogen atom)	458.2
C-O	NCCNC(=O)c1cccc([C]=O)c1 + [OH] (hydroxyl radical)	458.6
C-H	NCCNC(=O)c1[c]ccc(C(=O)O)c1 + [H] (hydrogen atom)	467.7
C-H	NCCNC(=O)c1[c]c(C(=O)O)ccc1 + [H] (hydrogen atom)	472.9
C-H	NCCNC(=O)c1c[c]cc(C(=O)O)c1 + [H] (hydrogen atom)	473.0
C-H	NCCNC(=O)c1cc[c]c(C(=O)O)c1 + [H] (hydrogen atom)	476.8